Vibrations, computed (gas phase, harmonic)

**O=C(O)[C@@H]1C[C@H](Cc2ccccc2)OC1=O, C12H12O4**

Harmonic vibrations (cm^-1): 28, 40, 52, 72, 84, 142, 187, 236, 278, 286, 351, 405, 411, 433, 452, 510, 567, 604, 628, 631, 655, 690, 714, 753, 775, 792, 838, 843, 861, 877, 932, 934, 990, 1002, 1009, 1019, 1030, 1050, 1057, 1078, 1116, 1138, 1168, 1176, 1200, 1225, 1232, 1235, 1246, 1280, 1304, 1322, 1334, 1359, 1363, 1391, 1415, 1448, 1489, 1496, 1502, 1534, 1634, 1655, 1802, 1844, 3038, 3048, 3055, 3075, 3107, 3155, 3167, 3174, 3189, 3199, 3210, 3525
Zero-point energy: 587.1 kJ/mol
Entropy at 298.15 K (vibrations below 60 cm^-1 counted as 60): 489.5 J/(mol K)
Rotational constants (GHz): 1.184, 0.262, 0.228

**O=C(O)[C@@H]1C[C@H](O)OC1=O, C5H6O5**

Harmonic vibrations (cm^-1): 58, 104, 141, 179, 250, 386, 424, 465, 505, 579, 623, 648, 680, 712, 752, 816, 827, 916, 937, 980, 1046, 1075, 1145, 1168, 1192, 1230, 1242, 1306, 1334, 1363, 1399, 1437, 1488, 1501, 1787, 1851, 3090, 3143, 3148, 3154, 3675, 3758
Zero-point energy: 314.1 kJ/mol
Entropy at 298.15 K (vibrations below 60 cm^-1 counted as 60): 382.7 J/(mol K)
Rotational constants (GHz): 1.921, 1.343, 0.992

**O=C(O)[C@@H]1C[C@@H](S)OC1=O, C5H6O4S**

Harmonic vibrations (cm^-1): 68, 75, 112, 192, 257, 263, 325, 377, 433, 450, 579, 621, 668, 703, 759, 764, 775, 843, 881, 981, 990, 1020, 1046, 1107, 1195, 1203, 1235, 1272, 1295, 1304, 1350, 1384, 1441, 1502, 1814, 1847, 2710, 3050, 3090, 3149, 3155, 3551
Zero-point energy: 298.1 kJ/mol
Entropy at 298.15 K (vibrations below 60 cm^-1 counted as 60): 399.7 J/(mol K)
Rotational constants (GHz): 2.152, 0.784, 0.636